# Conformers (calculated, isolated molecules, atoms numbered as in the SMILES, hydrogens last, machine-learned potential, ±0.4 kJ/mol)

## CN(/C=C/[N+](=O)[O-])Cc1ccccc1

| conformer | shape | energy above the lowest (kJ/mol) |
| --- | --- | --- |
| 1 | C1-N2-C3-C4 4°; C3-C4-N5-O6 179°; C1-N2-C8-C9 61°; N2-C8-C9-C10 -130° | 0.0 |
| 2 | C1-N2-C3-C4 4°; C3-C4-N5-O6 0°; C1-N2-C8-C9 62°; N2-C8-C9-C10 -137° | 0.1 |
| 3 | C1-N2-C3-C4 -5°; C3-C4-N5-O6 1°; C1-N2-C8-C9 -62°; N2-C8-C9-C10 -60° | 0.1 |
| 4 | C1-N2-C3-C4 171°; C3-C4-N5-O6 180°; C1-N2-C8-C9 -72°; N2-C8-C9-C10 -46° | 4.2 |

## CN(/C=C/[N+](=O)[O-])Cc1cccs1

| conformer | shape | energy above the lowest (kJ/mol) |
| --- | --- | --- |
| 1 | C1-N2-C3-C4 6°; C3-C4-N5-O6 180°; C1-N2-C8-C9 61°; N2-C8-C9-C10 -119° | 0.0 |
| 2 | C1-N2-C3-C4 -7°; C3-C4-N5-O6 -179°; C1-N2-C8-C9 -69°; N2-C8-C9-C10 -83° | 1.8 |
| 3 | C1-N2-C3-C4 -6°; C3-C4-N5-O6 -179°; C1-N2-C8-C9 -64°; N2-C8-C9-C10 -47° | 2.0 |

## CN(/C=C\[N+](=O)[O-])Cc1cccs1

| conformer | shape | energy above the lowest (kJ/mol) |
| --- | --- | --- |
| 1 | C1-N2-C3-C4 177°; C3-C4-N5-O6 -159°; C1-N2-C8-C9 -101°; N2-C8-C9-C10 -113° | 0.0 |
| 2 | C1-N2-C3-C4 15°; C3-C4-N5-O6 23°; C1-N2-C8-C9 -82°; N2-C8-C9-C10 -10° | 1.5 |
| 3 | C1-N2-C3-C4 -17°; C3-C4-N5-O6 -22°; C1-N2-C8-C9 -61°; N2-C8-C9-C10 124° | 3.1 |
| 4 | C1-N2-C3-C4 -21°; C3-C4-N5-O6 -20°; C1-N2-C8-C9 -74°; N2-C8-C9-C10 -17° | 5.4 |

## CN(/C=C\[SiH3])CB(O)O

| conformer | shape | energy above the lowest (kJ/mol) |
| --- | --- | --- |
| 1 | C1-N2-C3-C4 163°; C1-N2-C6-B7 114°; N2-C6-B7-O8 0°; C6-B7-O8-H20 3°; C6-B7-O9-H21 180° | 0.0 |
| 2 | C1-N2-C3-C4 -3°; C1-N2-C6-B7 -73°; N2-C6-B7-O8 158°; C6-B7-O8-H20 177°; C6-B7-O9-H21 -1° | 0.6 |
| 3 | C1-N2-C3-C4 -25°; C1-N2-C6-B7 77°; N2-C6-B7-O8 -163°; C6-B7-O8-H20 -177°; C6-B7-O9-H21 0° | 5.8 |